## Reaction enthalpies from bond strengths, computed (gas phase, 298.15 K, bond dissociation enthalpies in kJ/mol, ±2 kJ/mol)

N#CCC(=O)OCC(N)=O + [H][H] -> CC(N)=O + N#CCC(=O)O: ΔH -75 kJ/mol
  broken: C-O in N#CCC(=O)OCC(N)=O 368, H-H in [H][H] 435
  formed: C-H in CC(N)=O 412, O-H in N#CCC(=O)O 466